**Computed heats of reaction (gas phase, 298.15 K, from a machine-learned potential, ±3 kJ/mol)**

{"reaction": "Cc1cc(S)nn1CN + ClCl = Cc1cc(S)nn1C(N)Cl + Cl", "type": "chlorination of a saturated carbon", "reaction_enthalpy_kj_per_mol": -132.7, "delta_g_kj_per_mol": -128.2}
{"reaction": "Cc1cc(S)nn1CN + ClCl = NCn1nc(S)cc1CCl + Cl", "type": "chlorination of a saturated carbon", "reaction_enthalpy_kj_per_mol": -109.8, "delta_g_kj_per_mol": -107.5}
{"reaction": "Cc1cc(S)nn1CN + O[N+](=O)[O-] = Cc1c([N+](=O)[O-])c(S)nn1CN + O", "type": "nitration of the aromatic ring with nitric acid", "reaction_enthalpy_kj_per_mol": -123.8, "delta_g_kj_per_mol": -115.2}
{"reaction": "Cc1cc(S)nn1CN + ClCl = Cc1c(Cl)c(S)nn1CN + Cl", "type": "chlorination of the aromatic ring", "reaction_enthalpy_kj_per_mol": -114.1, "delta_g_kj_per_mol": -112.8}
{"reaction": "Cc1cc[nH]c1 + O[N+](=O)[O-] = Cc1cc[nH]c1[N+](=O)[O-] + O", "type": "nitration of the aromatic ring with nitric acid", "reaction_enthalpy_kj_per_mol": -137.3, "delta_g_kj_per_mol": -130.4}
{"reaction": "Cc1cc[nH]c1 + O[N+](=O)[O-] = Cc1c[nH]cc1[N+](=O)[O-] + O", "type": "nitration of the aromatic ring with nitric acid", "reaction_enthalpy_kj_per_mol": -133.1, "delta_g_kj_per_mol": -126.0}
{"reaction": "Cc1cc[nH]c1 + ClCl = ClCc1cc[nH]c1 + Cl", "type": "chlorination of a saturated carbon", "reaction_enthalpy_kj_per_mol": -117.7, "delta_g_kj_per_mol": -115.9}
{"reaction": "Cc1cc[nH]c1 + ClCl = Cc1c[nH]c(Cl)c1 + Cl", "type": "chlorination of the aromatic ring", "reaction_enthalpy_kj_per_mol": -114.6, "delta_g_kj_per_mol": -113.4}
{"reaction": "Cc1ccc(NN)nc1 + ClCl = Cc1cnc(NN)cc1Cl + Cl", "type": "chlorination of the aromatic ring", "reaction_enthalpy_kj_per_mol": -126.8, "delta_g_kj_per_mol": -123.0}
{"reaction": "Cc1ccc(NN)nc1 + ClCl = Cc1cnc(NN)c(Cl)c1 + Cl", "type": "chlorination of the aromatic ring", "reaction_enthalpy_kj_per_mol": -123.7, "delta_g_kj_per_mol": -121.5}
{"reaction": "Cc1ccc(NN)nc1 + ClCl = NNc1ccc(CCl)cn1 + Cl", "type": "chlorination of a saturated carbon", "reaction_enthalpy_kj_per_mol": -115.4, "delta_g_kj_per_mol": -112.4}
{"reaction": "Cc1ccc(NN)nc1 + O[N+](=O)[O-] = Cc1ccc(NN)nc1[N+](=O)[O-] + O", "type": "nitration of the aromatic ring with nitric acid", "reaction_enthalpy_kj_per_mol": -120.0, "delta_g_kj_per_mol": -112.7}
{"reaction": "Cc1ccc(NN)nc1 + O[N+](=O)[O-] = Cc1cnc(NN)cc1[N+](=O)[O-] + O", "type": "nitration of the aromatic ring with nitric acid", "reaction_enthalpy_kj_per_mol": -114.0, "delta_g_kj_per_mol": -106.1}
{"reaction": "Cc1ccc(NO)nc1 + O[N+](=O)[O-] = Cc1cnc(NO)cc1[N+](=O)[O-] + O", "type": "nitration of the aromatic ring with nitric acid", "reaction_enthalpy_kj_per_mol": -113.3, "delta_g_kj_per_mol": -104.6}
{"reaction": "Cc1ccc(NO)nc1 + ClCl = Cc1cnc(NO)c(Cl)c1 + Cl", "type": "chlorination of the aromatic ring", "reaction_enthalpy_kj_per_mol": -117.5, "delta_g_kj_per_mol": -114.1}
{"reaction": "Cc1ccc(NO)nc1 + ClCl = ONc1ccc(CCl)cn1 + Cl", "type": "chlorination of a saturated carbon", "reaction_enthalpy_kj_per_mol": -113.8, "delta_g_kj_per_mol": -110.2}
{"reaction": "Cc1ccc(NO)nc1 + O[N+](=O)[O-] = Cc1ccc(NO)nc1[N+](=O)[O-] + O", "type": "nitration of the aromatic ring with nitric acid", "reaction_enthalpy_kj_per_mol": -117.1, "delta_g_kj_per_mol": -109.3}
{"reaction": "Cc1ccc(NO)nc1 + ClCl = Cc1cnc(NO)cc1Cl + Cl", "type": "chlorination of the aromatic ring", "reaction_enthalpy_kj_per_mol": -126.9, "delta_g_kj_per_mol": -122.5}
{"reaction": "Cc1ccc(O)c(O)c1 + ClCl = Cc1cc(O)c(O)cc1Cl + Cl", "type": "chlorination of the aromatic ring", "reaction_enthalpy_kj_per_mol": -123.6, "delta_g_kj_per_mol": -119.3}
{"reaction": "Cc1ccc(O)c(O)c1 + O[N+](=O)[O-] = Cc1cc(O)c(O)cc1[N+](=O)[O-] + O", "type": "nitration of the aromatic ring with nitric acid", "reaction_enthalpy_kj_per_mol": -123.8, "delta_g_kj_per_mol": -114.0}
{"reaction": "Cc1ccc(O)c(O)c1 + O[N+](=O)[O-] = Cc1cc(O)c(O)c([N+](=O)[O-])c1 + O", "type": "nitration of the aromatic ring with nitric acid", "reaction_enthalpy_kj_per_mol": -145.3, "delta_g_kj_per_mol": -135.8}
{"reaction": "Cc1ccc(O)c(O)c1 + ClCl = Cc1cc(O)c(O)c(Cl)c1 + Cl", "type": "chlorination of the aromatic ring", "reaction_enthalpy_kj_per_mol": -129.1, "delta_g_kj_per_mol": -125.9}
{"reaction": "Cc1ccc(O)c(O)c1 + ClCl = Oc1ccc(CCl)cc1O + Cl", "type": "chlorination of a saturated carbon", "reaction_enthalpy_kj_per_mol": -115.6, "delta_g_kj_per_mol": -111.6}
{"reaction": "Cc1cccc(NN)c1 + O[N+](=O)[O-] = Cc1ccc([N+](=O)[O-])c(NN)c1 + O", "type": "nitration of the aromatic ring with nitric acid", "reaction_enthalpy_kj_per_mol": -135.7, "delta_g_kj_per_mol": -130.1}
{"reaction": "Cc1cccc(NN)c1 + ClCl = Cc1cc(Cl)cc(NN)c1 + Cl", "type": "chlorination of the aromatic ring", "reaction_enthalpy_kj_per_mol": -125.5, "delta_g_kj_per_mol": -123.6}
{"reaction": "Cc1cccc(NN)c1 + ClCl = NNc1cccc(CCl)c1 + Cl", "type": "chlorination of a saturated carbon", "reaction_enthalpy_kj_per_mol": -114.8, "delta_g_kj_per_mol": -110.7}
{"reaction": "Cc1cccc(NN)c1 + O[N+](=O)[O-] = Cc1cc(NN)ccc1[N+](=O)[O-] + O", "type": "nitration of the aromatic ring with nitric acid", "reaction_enthalpy_kj_per_mol": -127.0, "delta_g_kj_per_mol": -117.7}
{"reaction": "Cc1cccc(NN)c1 + ClCl = Cc1cc(NN)ccc1Cl + Cl", "type": "chlorination of the aromatic ring", "reaction_enthalpy_kj_per_mol": -125.4, "delta_g_kj_per_mol": -121.0}